**Acidities, calculated (isolated molecules, 298.15 K, ±0.6 kcal/mol)**

COC(=O)OB(O)C(OC)C(=O)n1nnc(N)n1

ion formed                           atom  deprotonation enthalpy (kcal/mol)
COC(=O)OB(O)[C-](OC)C(=O)n1nnc(N)n1  C     333.9
COC(=O)OB([O-])C(OC)C(=O)n1nnc(N)n1  O     339.4

CC(=O)OCC(=O)N=Cc1ccncc1

ion formed                     atom  deprotonation enthalpy (kcal/mol)
CC(=O)O[CH-]C(=O)N=Cc1ccncc1   C     346.9
[CH2-]C(=O)OCC(=O)N=Cc1ccncc1  C     355.9

CC#Cc1ccc(NC(C)=O)cc1

ion formed                  atom  deprotonation enthalpy (kcal/mol)
CC#Cc1ccc([N-]C(C)=O)cc1    N     345.6
[CH2-]C(=O)Nc1ccc(C#CC)cc1  C     364.6